## Enthalpies of homolysis (computed, gas phase, 298.15 K, some bonds left out, ±2 kJ/mol)

### CON1C=CNC=C1

bond: radicals formed | enthalpy of homolysis (kJ/mol)
N-O: methoxy radical (C[O]) + C1=CNC=C[N]1 | 92.1
C-O: methyl radical ([CH3]) + [O]N1C=CNC=C1 | 190.9
N-H: CON1C=C[N]C=C1 + hydrogen atom ([H]) | 288.3
C-H: [CH2]ON1C=CNC=C1 + hydrogen atom ([H]) | 399.7
C-H: CON1[C]=CNC=C1 + hydrogen atom ([H]) | 421.4
C-H: CON1C=[C]NC=C1 + hydrogen atom ([H]) | 445.0

### COc1ccc(N2C=CNC=C2)cc1

C-O: methyl radical ([CH3]) + [O]c1ccc(N2C=CNC=C2)cc1 | 228.8
N-H: COc1ccc(N2C=C[N]C=C2)cc1 + hydrogen atom ([H]) | 253.6
C-N: COc1cc[c]cc1 + C1=CNC=C[N]1 | 261.1
C-H: [CH2]Oc1ccc(N2C=CNC=C2)cc1 + hydrogen atom ([H]) | 403.5
C-H: COc1ccc(N2[C]=CNC=C2)cc1 + hydrogen atom ([H]) | 408.8
C-H: COc1ccc(N2C=[C]NC=C2)cc1 + hydrogen atom ([H]) | 409.7
C-O: methoxy radical (C[O]) + [c]1ccc(N2C=CNC=C2)cc1 | 421.4
C-H: COc1c[c]c(N2C=CNC=C2)cc1 + hydrogen atom ([H]) | 466.0
C-H: COc1[c]cc(N2C=CNC=C2)cc1 + hydrogen atom ([H]) | 468.9

### CP(C)N1C=CNC=C1

N-P: C[P]C + C1=CNC=C[N]1 | 171.8
N-H: CP(C)N1C=C[N]C=C1 + hydrogen atom ([H]) | 262.2
C-P: methyl radical ([CH3]) + C[P]N1C=CNC=C1 | 286.0
C-H: [CH2]P(C)N1C=CNC=C1 + hydrogen atom ([H]) | 406.3
C-H: CP(C)N1[C]=CNC=C1 + hydrogen atom ([H]) | 416.0
C-H: CP(C)N1C=[C]NC=C1 + hydrogen atom ([H]) | 417.6

### CS(=O)N1C=CNC=C1

N-S: C[S]=O + C1=CNC=C[N]1 | 75.7
C-S: methyl radical ([CH3]) + O=[S]N1C=CNC=C1 | 220.2
N-H: CS(=O)N1C=C[N]C=C1 + hydrogen atom ([H]) | 281.8
C-H: CS(=O)N1[C]=CNC=C1 + hydrogen atom ([H]) | 420.4
C-H: CS(=O)N1C=[C]NC=C1 + hydrogen atom ([H]) | 436.4

### CSN1C=CNC=C1

N-S: C[S] + C1=CNC=C[N]1 | 126.8
C-S: methyl radical ([CH3]) + [S]N1C=CNC=C1 | 216.1
N-H: CSN1C=C[N]C=C1 + hydrogen atom ([H]) | 276.1
C-H: [CH2]SN1C=CNC=C1 + hydrogen atom ([H]) | 397.6
C-H: CSN1C=[C]NC=C1 + hydrogen atom ([H]) | 432.5
C-H: CSN1[C]=CNC=C1 + hydrogen atom ([H]) | 437.8

### C[Si](C)(C)N1C=CNC=C1

N-H: C[Si](C)(C)N1C=C[N]C=C1 + hydrogen atom ([H]) | 258.6
N-Si: C[Si](C)C + C1=CNC=C[N]1 | 282.7
C-Si: methyl radical ([CH3]) + C[Si](C)N1C=CNC=C1 | 378.3
C-H: C[Si](C)(C)N1[C]=CNC=C1 + hydrogen atom ([H]) | 415.5
C-H: C[Si](C)(C)N1C=[C]NC=C1 + hydrogen atom ([H]) | 416.0
C-H: [CH2][Si](C)(C)N1C=CNC=C1 + hydrogen atom ([H]) | 422.7

### Clc1ccc(N2C=CNC=C2)cc1

N-H: Clc1ccc(N2C=C[N]C=C2)cc1 + hydrogen atom ([H]) | 262.5
C-N: Clc1cc[c]cc1 + C1=CNC=C[N]1 | 268.8
C-Cl: chlorine atom ([Cl]) + [c]1ccc(N2C=CNC=C2)cc1 | 410.3
C-H: Clc1ccc(N2[C]=CNC=C2)cc1 + hydrogen atom ([H]) | 415.9
C-H: Clc1ccc(N2C=[C]NC=C2)cc1 + hydrogen atom ([H]) | 419.6
C-H: Clc1c[c]c(N2C=CNC=C2)cc1 + hydrogen atom ([H]) | 468.5
C-H: Clc1[c]cc(N2C=CNC=C2)cc1 + hydrogen atom ([H]) | 476.9

### FC(F)(F)N1C=CNC=C1

C-N: F[C](F)F + C1=CNC=C[N]1 | 256.7
N-H: FC(F)(F)N1C=C[N]C=C1 + hydrogen atom ([H]) | 283.6
C-H: FC(F)(F)N1[C]=CNC=C1 + hydrogen atom ([H]) | 440.9
C-H: FC(F)(F)N1C=[C]NC=C1 + hydrogen atom ([H]) | 443.4
C-F: fluorine atom ([F]) + F[C](F)N1C=CNC=C1 | 513.8